## Isomers (computed, gas phase, 298.15 K)

### C13H19F2N3OS (±0.9 kcal/mol)

| isomer | enthalpy above the lowest of these (kcal/mol) |
| --- | --- |
| O/N=C/[C@@]1(/C=N\C2(C(F)F)CC2)CC[C@]2(S)NCC[C@H]12 | 65.4 |
| CN(C)[C@@]1(F)CC[C@@]2(/C(=C\[C@H]3N[C@@H]3F)C(N)=O)S[C@H]2C1 | 26.4 |
| CN1CC[C@@H]2C[C@H](C(F)F)CC[C@@]21COc1nncs1 | 14.0 |
| CS[C@@H]1C[C@@H](Oc2cnccc2N)CNC[C@H]1C(F)F | 0.0 |

### C10H17FN2O2S2 (±0.3 kcal/mol)

| isomer | enthalpy above the lowest of these (kcal/mol) |
| --- | --- |
| NS(=O)(=O)[C@@H]1[C@H]2NC[C@H](F)[C@]23CCCCS[C@@H]13 | 2.9 |
| NS(=O)(=O)[C@@H]1[C@@H]2NC[C@@H](F)[C@@]23CCCCS[C@@H]13 | 0.0 |
| NS(=O)(=O)[C@@H]1[C@H]2NC[C@@H](F)[C@]23CCCCS[C@H]13 | 2.9 |
| NS(=O)(=O)[C@@H]1[C@H]2NC[C@@H](F)[C@@]23CCCCS[C@H]13 | 45.6 |

### C9H17ClSSi (±0.2 kcal/mol)

| isomer | enthalpy above the lowest of these (kcal/mol) |
| --- | --- |
| C=C[C@@H](S/C=C\CCl)[Si](C)(C)C | 0.0 |
| C=C[C@@H](S/C=C/CCl)[Si](C)(C)C | 0.2 |

### C11H19NO (±0.2 kcal/mol)

| isomer | enthalpy above the lowest of these (kcal/mol) |
| --- | --- |
| CC(=O)[C@@H]1CCC[C@@H]2NCC[C@@H]2C1 | 0.0 |
| CC(=O)[C@@H]1CCC[C@H]2NCC[C@@H]2C1 | 1.1 |
| CC(=O)[C@@H]1CCC[C@H]2NCC[C@H]2C1 | 0.6 |
| CC(=O)[C@@H]1CCC[C@@H]2NCC[C@H]2C1 | 0.5 |

### C8H12 (±0.18 kcal/mol)

| isomer | enthalpy above the lowest of these (kcal/mol) |
| --- | --- |
| CC#C/C(C)=C\CC | 0.0 |
| CC#C/C(C)=C/CC | 1.8 |

### C11H14ClN4O2PS (±0.3 kcal/mol)

| isomer | enthalpy above the lowest of these (kcal/mol) |
| --- | --- |
| COC[P@@](C)O/N=C(/S)c1cnc(Cl)c(C#CCN)n1 | 5.6 |
| COC[P@@](C)O/N=C(\S)c1cnc(Cl)c(C#CCN)n1 | 0.0 |

### C8H14F3NO (±0.2 kcal/mol)

| isomer | enthalpy above the lowest of these (kcal/mol) |
| --- | --- |
| CCO[C@@H]1C[C@H](C(F)(F)F)N(C)C1 | 0.7 |
| CCO[C@@H]1C[C@@H](C(F)(F)F)N(C)C1 | 0.0 |

### C9H12FP (±0.5 kcal/mol)

| isomer | enthalpy above the lowest of these (kcal/mol) |
| --- | --- |
| Cc1ccc([P@@H]CCF)cc1 | 0.0 |
| FC[P@@H]CCc1ccccc1 | 4.2 |
| FCC[P@@H]Cc1ccccc1 | 0.4 |
| Cc1ccc(C[P@@H]CF)cc1 | 1.3 |